Reaction enthalpies from bond strengths, calculated (isolated molecules, 298.15 K, bond dissociation enthalpies in kcal/mol, machine-learned potential, ±0.4 kcal/mol)

CCC=C=O + BrBr -> CC(Br)C=C=O + Br; broken C-H in CCC=C=O 88.2, Br-Br in BrBr 46.0; formed C-Br in CC(Br)C=C=O 60.0, H-Br in Br 87.2; ΔH 134.2 - 147.2 = -13.0 kcal/mol

COC(=O)C=C=O + CCl -> C + O=C=CC(=O)OCCl; broken H-C in COC(=O)C=C=O 99.5, C-Cl in CCl 83.6; formed H-C in C 104.7, C-Cl in O=C=CC(=O)OCCl 82.5; ΔH 183.1 - 187.2 = -4.1 kcal/mol

CP(C)C=C=O + [H][H] -> CPC + C=C=O; broken P-C in CP(C)C=C=O 81.5, H-H in [H][H] 104.1; formed P-H in CPC 80.1, C-H in C=C=O 106.0; ΔH 185.6 - 186.1 = -0.5 kcal/mol

CSC=C=O + Br -> CBr + O=C=CS; broken C-S in CSC=C=O 60.6, Br-H in Br 87.2; formed C-Br in CBr 70.2, S-H in O=C=CS 73.0; ΔH 147.8 - 143.2 = 4.6 kcal/mol

N#CCC=C=O + OO -> O=C=CO + N#CCO; broken C-C in N#CCC=C=O 82.8, O-O in OO 50.1; formed C-O in O=C=CO 87.1, C-O in N#CCO 83.3; ΔH 132.9 - 170.4 = -37.5 kcal/mol